Reaction enthalpies from bond strengths (calculated, gas phase, 298.15 K, bond dissociation enthalpies in kcal/mol, from a machine-learned potential, ±0.7 kcal/mol)

O=CCOC(=O)c1cccc(-c2ccccc2)c1 + methane (C) → propanal (CCC=O) + O=C(O)c1cccc(-c2ccccc2)c1: ΔH -8.4 kcal/mol
  broken: C-O in O=CCOC(=O)c1cccc(-c2ccccc2)c1 79.8, C-H in methane (C) 104.7
  formed: C-C in propanal (CCC=O) 83.5, O-H in O=C(O)c1cccc(-c2ccccc2)c1 109.4